Calculated geometry (isolated molecules, Å, at the energy minimum)

**C[C@@H](c1cc(Cl)ccn1)C(F)(F)F, C8H7ClF3N**

Rotational constants (GHz): 1.224, 0.414, 0.368

20
C[C@@H](c1cc(Cl)ccn1)C(F)(F)F
H 0.8086 -1.6857 -2.6660
F 1.4553 -1.9562 1.2572
H 1.9494 -0.4527 -0.8078
H 1.0423 3.2072 1.3252
C -1.1149 0.2003 0.4758
C 0.2259 0.3090 0.1069
H -0.7649 -1.2249 -2.0080
C -1.6771 1.2422 1.1934
C -0.9140 2.3536 1.5169
H 0.3309 0.0144 -2.6228
C 0.9589 -2.0880 0.0246
H -1.3332 3.1785 2.0718
H -1.7017 -0.6688 0.2211
N 0.9797 1.3697 0.4087
F -0.2509 -2.6574 0.1454
C 0.9104 -0.7639 -0.7079
F 1.7352 -2.9635 -0.6257
C 0.2799 -0.9311 -2.0881
C 0.4081 2.3612 1.0966
Cl -3.3280 1.1560 1.6824

**C[C@@H](c1cc(Cl)n[nH]1)[C@@H](O)CS(N)(=O)=O, C7H12ClN3O3S**

Rotational constants (GHz): 0.877, 0.233, 0.218

27
C[C@@H](c1cc(Cl)n[nH]1)[C@@H](O)CS(N)(=O)=O
H -0.4368 -2.2940 -1.2010
C 1.0975 -0.8579 -1.1297
O -2.1544 2.3843 1.6853
C -0.6240 0.4548 0.8488
H 3.1952 -0.2806 -0.7172
H 0.5843 2.4863 -1.7499
Cl 3.9425 -3.2319 -0.0167
N 1.3941 -3.0524 -0.6763
S -2.0342 0.9661 1.7870
C 2.5312 -2.4010 -0.5082
H -1.4114 1.4636 -0.8831
H 1.5902 1.7874 -0.4785
H 0.1844 1.1328 1.1157
H 2.0021 1.5244 -2.1675
H -2.1420 -0.1683 3.6986
C 2.4210 -1.0229 -0.7721
C -0.9476 0.5005 -0.6452
C 1.1721 1.6138 -1.4697
H -0.3688 -0.5592 1.1540
H -1.6473 1.4311 3.9169
O -3.1195 0.1066 1.4032
H -2.5788 -0.5309 -0.4178
N -1.6190 0.6117 3.3285
C 0.3106 0.3591 -1.5076
O -1.8152 -0.5618 -1.0083
N 0.5377 -2.0877 -1.0629
H -0.0639 0.2261 -2.5261